**Computed electron affinities of radicals (isolated molecules, 298.15 K, ±0.5 kcal/mol)**

| radical | anion | electron affinity (kcal/mol) |
| --- | --- | --- |
| [NH]CC1CCCC(N)O1 | [NH-]CC1CCCC(N)O1 | 20.1 |
| [NH]CC1CCCC(F)O1 | [NH-]CC1CCCC(F)O1 | 22.2 |